Calculated conformers (gas phase, atoms numbered as in the SMILES, hydrogens last, ±0.1 kcal/mol)

**CC[C@H]1C=C[C@@H](Br)C=C1**

conformer	shape	ΔE (kcal/mol)
1	C1-C2-C3-C4 -63°	0.00
2	C1-C2-C3-C4 62°	0.66

**CC[C@H]1C=C[C@@H](C#N)C=C1**

conformer	shape	ΔE (kcal/mol)
1	C1-C2-C3-C4 -62°	0.00
2	C1-C2-C3-C4 64°	0.52

**CC[C@H]1C=C[C@H](C#N)C=C1**

conformer	shape	ΔE (kcal/mol)
1	C1-C2-C3-C4 -63°	0.00
2	C1-C2-C3-C4 64°	0.42

**CC[C@H]1C=C[C@@H](C(=O)O)C=C1**

conformer	shape	ΔE (kcal/mol)
1	C1-C2-C3-C4 -62°; C5-C6-C7-O8 115°; C6-C7-O9-H21 179°	0.00
2	C1-C2-C3-C4 63°; C5-C6-C7-O8 120°; C6-C7-O9-H21 180°	0.66
3	C1-C2-C3-C4 -63°; C5-C6-C7-O8 -118°; C6-C7-O9-H21 0°	2.28
4	C1-C2-C3-C4 63°; C5-C6-C7-O8 -118°; C6-C7-O9-H21 0°	3.33
5	C1-C2-C3-C4 -61°; C5-C6-C7-O8 113°; C6-C7-O9-H21 -1°	5.32

**CC[C@H]1C=C[C@H](C(=O)O)C=C1**

conformer	shape	ΔE (kcal/mol)
1	C1-C2-C3-C4 -63°; C5-C6-C7-O8 -4°; C6-C7-O9-H21 180°	0.00
2	C1-C2-C3-C4 172°; C5-C6-C7-O8 -122°; C6-C7-O9-H21 -180°	0.42
3	C1-C2-C3-C4 -63°; C5-C6-C7-O8 121°; C6-C7-O9-H21 1°	2.72
4	C1-C2-C3-C4 171°; C5-C6-C7-O8 119°; C6-C7-O9-H21 0°	3.15
5	C1-C2-C3-C4 -63°; C5-C6-C7-O8 -9°; C6-C7-O9-H21 -1°	5.45

**CC[C@H]1C=C[C@H](C(C)(C)C)C=C1**

conformer	shape	ΔE (kcal/mol)
1	C1-C2-C3-C4 -62°; C5-C6-C7-C8 -63°	0.00
2	C1-C2-C3-C4 171°; C5-C6-C7-C8 58°	0.50